Enthalpies of homolysis, calculated (gas phase, 298.15 K, from a machine-learned potential, ±1.9 kJ/mol)

CC(=O)NC1CCC1=O:

bond	radicals formed	enthalpy of homolysis (kJ/mol)
C-C	methyl radical, [CH3] + O=[C]NC1CCC1=O	374.1
C-N	acetyl radical, C[C]=O + [NH]C1CCC1=O	397.3
C-N	CC([NH])=O + O=C1[CH]CC1	375.9
C-H	[CH2]C(=O)NC1CCC1=O + hydrogen atom, [H]	412.1
N-H	CC(=O)[N]C1CCC1=O + hydrogen atom, [H]	441.0
C-H	CC(=O)N[C]1CCC1=O + hydrogen atom, [H]	343.4
C-H	CC(=O)NC1[CH]CC1=O + hydrogen atom, [H]	425.7
C-H	CC(=O)NC1C[CH]C1=O + hydrogen atom, [H]	394.6

CC(C)C1CCC1=O:

bond	radicals formed	enthalpy of homolysis (kJ/mol)
C-C	methyl radical, [CH3] + C[CH]C1CCC1=O	366.1
C-C	isopropyl radical, C[CH]C + O=C1[CH]CC1	344.2
C-H	[CH2]C(C)C1CCC1=O + hydrogen atom, [H]	426.7
C-H	C[C](C)C1CCC1=O + hydrogen atom, [H]	404.8
C-H	CC(C)[C]1CCC1=O + hydrogen atom, [H]	377.8
C-H	CC(C)C1[CH]CC1=O + hydrogen atom, [H]	423.2
C-H	CC(C)C1C[CH]C1=O + hydrogen atom, [H]	391.5

CC1CCC1=O:

bond	radicals formed	enthalpy of homolysis (kJ/mol)
C-C	methyl radical, [CH3] + O=C1[CH]CC1	350.2
C-H	[CH2]C1CCC1=O + hydrogen atom, [H]	421.5
C-H	C[C]1CCC1=O + hydrogen atom, [H]	371.5
C-H	CC1[CH]CC1=O + hydrogen atom, [H]	424.0
C-H	CC1C[CH]C1=O + hydrogen atom, [H]	391.9